**Electron affinities of radicals (calculated, isolated molecules, 298.15 K, from a machine-learned potential, ±0.5 kcal/mol)**

radical,anion,electron affinity (kcal/mol)
[NH]C(=O)C(=O)C1CC1,[NH-]C(=O)C(=O)C1CC1,75.0
NC(=O)C(=O)[C]1CC1,NC(=O)C(=O)[C-]1CC1,50.9
CC(Br)CC([O])=O,CC(Br)CC(=O)[O-],88.1